Calculated heats of reaction (isolated molecules, 298.15 K, ±0.8 kcal/mol)

reaction: ΔH (kcal/mol), ΔG (kcal/mol)
- CSC1CN(C(=O)O)CCO1 + CN (methylamine) → CNC(=O)N1CCOC(SC)C1 + O (water): -2.4, -1.6
- CSC1CN(C(=O)O)CCO1 + ClCl (chlorine) → CSC1OCCN(C(=O)O)C1Cl + Cl (hydrogen chloride): -30.8, -30.3
- CSC1CN(C(=O)O)CCO1 + ClCl (chlorine) → O=C(O)N1CCOC(SCCl)C1 + Cl (hydrogen chloride): -26.1, -25.0
- CSC1CN(C(=O)O)CCO1 + OO (hydrogen peroxide) → CS(=O)C1CN(C(=O)O)CCO1 + O (water): -48.2, -46.8
- Cc1ccc(C=CC(O)C(N)=O)cc1 + O (water) → Cc1ccc(C(O)CC(O)C(N)=O)cc1: -10.5, 1.2
- Cc1ccc(C=CC(O)C(N)=O)cc1 + O (water) → Cc1ccc(CC(O)C(O)C(N)=O)cc1: -12.3, -0.2
- Cc1ccc(C=CC(O)C(N)=O)cc1 + C (methane) → CC(N)=O (acetamide) + Cc1ccc(C=CCO)cc1: 7.9, 3.7
- Cc1ccc(C=CC(O)C(N)=O)cc1 + Cl (hydrogen chloride) → Cc1ccc(CC(Cl)C(O)C(N)=O)cc1: -14.1, -2.8
- CC(=O)NCC=CC(=O)Cc1ccccc1 + CN (methylamine) → CN=C(C=CCNC(C)=O)Cc1ccccc1 + O (water): -2.5, -1.2
- CC(=O)NCC=CC(=O)Cc1ccccc1 + O (water) → CC(=O)O (acetic acid) + NCC=CC(=O)Cc1ccccc1: 6.1, 3.8
- CC(=O)NCC=CC(=O)Cc1ccccc1 + O (water) → CC(=O)NCCC(O)C(=O)Cc1ccccc1: -13.1, -1.5
- CC(=O)NCC=CC(=O)Cc1ccccc1 + CO (methanol) → COC(O)(C=CCNC(C)=O)Cc1ccccc1: -7.7, 5.0